## Electron affinities of radicals, calculated (gas phase, 298.15 K, from a machine-learned potential, ±0.02 eV)

{"radical": "C=CC=C=CCC[NH]", "anion": "C=CC=C=CCC[NH-]", "electron_affinity_ev": 1.066}
{"radical": "C=C=CCc1ccc([NH])cc1", "anion": "C=C=CCc1ccc([NH-])cc1", "electron_affinity_ev": 1.663}
{"radical": "[CH2]C(=O)NCC=C=CC=C", "anion": "C=CC=C=CCNC([CH2-])=O", "electron_affinity_ev": 1.756}
{"radical": "C=CC=C=CC[N]C(C)=O", "anion": "C=CC=C=CC[N-]C(C)=O", "electron_affinity_ev": 2.952}